## Conformers, computed (gas phase, atoms numbered as in the SMILES, hydrogens last, from a machine-learned potential, ±0.1 kcal/mol)

### N#CC/C=C\C(=O)Cc1ccc(C#N)cc1

conformer: shape, relative energy (kcal/mol)
1: C2-C3-C4-C5 169°; C4-C5-C6-O7 8°; C5-C6-C8-C9 -70°; C6-C8-C9-C10 115°, 0.00
2: C2-C3-C4-C5 -173°; C4-C5-C6-O7 -6°; C5-C6-C8-C9 73°; C6-C8-C9-C10 63°, 0.00
3: C2-C3-C4-C5 179°; C4-C5-C6-O7 1°; C5-C6-C8-C9 71°; C6-C8-C9-C10 63°, 0.02
4: C2-C3-C4-C5 -163°; C4-C5-C6-O7 -11°; C5-C6-C8-C9 70°; C6-C8-C9-C10 -113°, 0.02
5: C2-C3-C4-C5 171°; C4-C5-C6-O7 5°; C5-C6-C8-C9 70°; C6-C8-C9-C10 -115°, 0.06

### N#CC/C=C\C(=O)Cc1ccc(F)cc1

1: C2-C3-C4-C5 -173°; C4-C5-C6-O7 -6°; C5-C6-C8-C9 69°; C6-C8-C9-C10 62°, 0.00
2: C2-C3-C4-C5 -176°; C4-C5-C6-O7 -1°; C5-C6-C8-C9 -66°; C6-C8-C9-C10 117°, 0.02
3: C2-C3-C4-C5 -156°; C4-C5-C6-O7 -14°; C5-C6-C8-C9 69°; C6-C8-C9-C10 -116°, 0.07

### N#CC/C=C/C(=O)Cc1ccc(N)cc1

1: C2-C3-C4-C5 1°; C4-C5-C6-O7 0°; C5-C6-C8-C9 63°; C6-C8-C9-C10 -108°; C11-C12-N13-H24 27°, 0.00
2: C2-C3-C4-C5 2°; C4-C5-C6-O7 1°; C5-C6-C8-C9 65°; C6-C8-C9-C10 68°; C11-C12-N13-H24 157°, 0.07
3: C2-C3-C4-C5 3°; C4-C5-C6-O7 3°; C5-C6-C8-C9 66°; C6-C8-C9-C10 -108°; C11-C12-N13-H24 -156°, 0.09
4: C2-C3-C4-C5 -2°; C4-C5-C6-O7 176°; C5-C6-C8-C9 72°; C6-C8-C9-C10 -135°; C11-C12-N13-H24 -157°, 1.14
5: C2-C3-C4-C5 127°; C4-C5-C6-O7 -176°; C5-C6-C8-C9 -75°; C6-C8-C9-C10 129°; C11-C12-N13-H24 -157°, 1.45

### N#CC/C=C\C(=O)Cc1ccc(N)cc1

1: C2-C3-C4-C5 171°; C4-C5-C6-O7 4°; C5-C6-C8-C9 65°; C6-C8-C9-C10 63°; C11-C12-N13-H24 -157°, 0.00
2: C2-C3-C4-C5 178°; C4-C5-C6-O7 0°; C5-C6-C8-C9 60°; C6-C8-C9-C10 61°; C11-C12-N13-H24 157°, 0.01
3: C2-C3-C4-C5 169°; C4-C5-C6-O7 8°; C5-C6-C8-C9 65°; C6-C8-C9-C10 -117°; C11-C12-N13-H24 -157°, 0.06
4: C2-C3-C4-C5 -161°; C4-C5-C6-O7 -10°; C5-C6-C8-C9 -65°; C6-C8-C9-C10 114°; C11-C12-N13-H24 -27°, 0.07
5: C2-C3-C4-C5 160°; C4-C5-C6-O7 10°; C5-C6-C8-C9 61°; C6-C8-C9-C10 60°; C11-C12-N13-H24 -157°, 0.09

### N#CC/C=C/C(=O)Cc1ccco1

1: C2-C3-C4-C5 -1°; C4-C5-C6-O7 -3°; C5-C6-C8-C9 -48°; C6-C8-C9-C10 116°, 0.00
2: C2-C3-C4-C5 1°; C4-C5-C6-O7 1°; C5-C6-C8-C9 -54°; C6-C8-C9-C10 -88°, 0.06
3: C2-C3-C4-C5 0°; C4-C5-C6-O7 177°; C5-C6-C8-C9 -70°; C6-C8-C9-C10 -66°, 0.89
4: C2-C3-C4-C5 1°; C4-C5-C6-O7 180°; C5-C6-C8-C9 -72°; C6-C8-C9-C10 -68°, 0.90

### N#CCCC(=O)/C=C/C(F)F

1: C2-C3-C4-C5 180°; C3-C4-C5-O6 0°; C4-C5-C7-C8 174°; C7-C8-C9-F10 124°, 0.00
2: C2-C3-C4-C5 179°; C3-C4-C5-O6 0°; C4-C5-C7-C8 1°; C7-C8-C9-F10 127°, 0.29
3: C2-C3-C4-C5 -72°; C3-C4-C5-O6 -9°; C4-C5-C7-C8 177°; C7-C8-C9-F10 125°, 0.68
4: C2-C3-C4-C5 71°; C3-C4-C5-O6 12°; C4-C5-C7-C8 1°; C7-C8-C9-F10 127°, 1.15
5: C2-C3-C4-C5 70°; C3-C4-C5-O6 73°; C4-C5-C7-C8 10°; C7-C8-C9-F10 129°, 1.43